Enthalpies of isomers (computed, isolated molecules, 298.15 K, from a machine-learned potential, ±0.3 kcal/mol):

C16H22N2O2

isomer: ΔH relative to the lowest isomer listed (kcal/mol)
CC(=O)[C@H]1CCCC[C@@H]1/N=N/c1cccc(CCO)c1: 0.0
CC(=O)[C@H]1CCCC[C@H]1/N=N/c1cccc(CCO)c1: 2.7

C5H11BrO

CC(C)(Br)CCO: 0.0
COCC(C)(C)Br: 8.5